**Proton affinities (calculated, gas phase, 298.15 K, machine-learned potential, ±0.6 kcal/mol)**

O=C(O)C1CCC(S(=O)(=O)c2ccnnc2)N1

| ion formed | atom | proton affinity (kcal/mol) |
| --- | --- | --- |
| O=C(O)C1CCC(S(=O)(=O)c2ccn[nH+]c2)N1 | N | 218.1 |
| O=C(O)C1CCC(S(=O)(=O)c2cc[nH+]nc2)N1 | N | 217.0 |
| O=C(O)C1CCC(S(=O)(=O)c2ccnnc2)[NH2+]1 | N | 212.7 |
| O=S(=O)(c1ccnnc1)C1CCC(C(O)=[OH+])N1 | O | 205.7 |
| O=C(O)C1CCC(S(=O)(=[OH+])c2ccnnc2)N1 | O | 204.1 |

N=C(CCF)B(O)O

| ion formed | atom | proton affinity (kcal/mol) |
| --- | --- | --- |
| [NH2+]=C(CCF)B(O)O | N | 224.0 |
| N=C(CCF)B(O)[OH2+] | O | 187.3 |

CC(C)(C)C1(CCCc2cnccn2)CCCNCC1

| ion formed | atom | proton affinity (kcal/mol) |
| --- | --- | --- |
| CC(C)(C)C1(CCCc2cnccn2)CCC[NH2+]CC1 | N | 234.0 |
| CC(C)(C)C1(CCCc2cncc[nH+]2)CCCNCC1 | N | 221.6 |
| CC(C)(C)C1(CCCc2c[nH+]ccn2)CCCNCC1 | N | 217.7 |

COc1cccc(C(=O)NCC(N)=O)c1

| ion formed | atom | proton affinity (kcal/mol) |
| --- | --- | --- |
| COc1cccc(C(=[OH+])NCC(N)=O)c1 | O | 224.0 |
| C[OH+]c1cccc(C(=O)NCC(N)=O)c1 | O | 189.0 |

COC(=O)COC(=O)O

| ion formed | atom | proton affinity (kcal/mol) |
| --- | --- | --- |
| COC(=[OH+])COC(=O)O | O | 200.3 |